# Calculated geometry (gas phase, Å, at the energy minimum)

## CSCC(O)(O)[N+](=O)[O-], C3H7NO4S

16
C3H7NO4S
C -1.141 0.679 2.107
S -0.442 1.759 0.843
C 0.794 0.685 0.097
C 0.169 -0.356 -0.816
O -0.322 -1.390 -0.065
O -0.736 0.165 -1.714
N 1.248 -0.949 -1.766
O 2.163 -0.232 -2.118
O 1.060 -2.101 -2.118
H -0.358 0.343 2.783
H -1.855 1.284 2.660
H -1.642 -0.176 1.665
H 1.433 1.329 -0.499
H 1.391 0.194 0.863
H -0.551 -2.100 -0.679
H -1.211 0.866 -1.242

Rotational constants (GHz): 2.888, 0.865, 0.786

## CSCC(O)O, C3H8O2S

14
C3H8O2S
C 1.924 -0.433 0.676
S 1.315 -0.054 -0.979
C -0.381 -0.659 -0.872
C -1.341 0.325 -0.224
O -1.045 0.358 1.155
O -1.268 1.593 -0.794
H 1.408 0.154 1.427
H 1.799 -1.493 0.881
H 2.986 -0.195 0.675
H -0.398 -1.611 -0.344
H -0.701 -0.823 -1.900
H -2.370 -0.007 -0.380
H -1.601 1.039 1.541
H -0.327 1.805 -0.862

Rotational constants (GHz): 4.416, 2.050, 1.731

## C[Si](C)(C)C(O)(O)CCCl, C6H15ClO2Si

25
C6H15ClO2Si
C 2.327 -0.147 -0.369
Si 0.669 0.637 -0.717
C 0.768 2.490 -0.527
C 0.052 0.173 -2.414
C -0.584 0.022 0.593
O -1.796 0.674 0.274
O -0.158 0.391 1.908
C -0.720 -1.499 0.627
C -1.463 -2.066 1.820
Cl -3.222 -1.688 1.794
H 2.629 0.029 0.664
H 2.309 -1.225 -0.537
H 3.095 0.272 -1.021
H -0.220 2.939 -0.632
H 1.418 2.920 -1.291
H 1.176 2.778 0.443
H 0.014 -0.910 -2.541
H 0.703 0.574 -3.192
H -0.953 0.566 -2.571
H -2.505 0.283 0.799
H -0.159 1.351 1.940
H -1.183 -1.832 -0.303
H 0.285 -1.927 0.669
H -1.081 -1.659 2.749
H -1.402 -3.149 1.835

Rotational constants (GHz): 1.716, 0.512, 0.505

## C[Si](C)(C)C(O)(O)Cc1ccncc1, C10H17NO2Si

31
C10H17NO2Si
C 3.054 -0.555 -0.319
Si 1.970 0.805 0.349
C 1.991 2.297 -0.771
C 2.486 1.271 2.081
C 0.167 0.174 0.465
O -0.666 1.131 1.120
O 0.222 -1.017 1.222
C -0.481 -0.054 -0.906
C -1.826 -0.712 -0.801
C -2.987 0.022 -0.567
C -4.197 -0.645 -0.438
N -4.331 -1.974 -0.518
C -3.217 -2.672 -0.737
C -1.959 -2.096 -0.884
H 2.974 -1.445 0.305
H 4.100 -0.244 -0.340
H 2.771 -0.830 -1.336
H 1.742 2.030 -1.799
H 1.274 3.045 -0.433
H 2.980 2.758 -0.780
H 3.527 1.594 2.099
H 2.387 0.419 2.755
H 1.886 2.094 2.475
H -0.335 1.225 2.017
H -0.666 -1.396 1.250
H -0.572 0.914 -1.400
H 0.187 -0.680 -1.499
H -2.945 1.098 -0.478
H -5.108 -0.089 -0.259
H -3.334 -3.747 -0.802
H -1.095 -2.721 -1.070

Rotational constants (GHz): 1.413, 0.315, 0.303